Electron affinities of radicals, computed (gas phase, 298.15 K, ±2 kJ/mol)

radical	anion	electron affinity (kJ/mol)
[O]NC1(F)CCCC1	[O-]NC1(F)CCCC1	82.8
COC(=O)[C](N)C(=O)NC[SiH3]	COC(=O)[C-](N)C(=O)NC[SiH3]	166.1
COC(=O)C([NH])C(=O)NC[SiH3]	COC(=O)C([NH-])C(=O)NC[SiH3]	187.9
COC(=O)C(N)C(=O)[N]C[SiH3]	COC(=O)C(N)C(=O)[N-]C[SiH3]	306.8
CSCN(C)C(=O)[CH]N	CSCN(C)C(=O)[CH-]N	112.0
CSCN(C)C(=O)C[NH]	CSCN(C)C(=O)C[NH-]	135.4
[CH2]C(=O)CNC(=O)NCc1ccccc1	[CH2-]C(=O)CNC(=O)NCc1ccccc1	249.3
CC(=O)[CH]NC(=O)NCc1ccccc1	CC(=O)[CH-]NC(=O)NCc1ccccc1	196.4
CC(=O)C[N]C(=O)NCc1ccccc1	CC(=O)C[N-]C(=O)NCc1ccccc1	286.9
CC(=O)CNC(=O)[N]Cc1ccccc1	CC(=O)CNC(=O)[N-]Cc1ccccc1	277.7
[NH]Cc1csc(Br)n1	[NH-]Cc1csc(Br)n1	105.1
[CH2]C(=O)OC1COC(C2CC2)C1	[CH2-]C(=O)OC1COC(C2CC2)C1	187.8
Fc1nccc([S])n1	Fc1nccc([S-])n1	327.7